**Deprotonation enthalpies, computed (gas phase, 298.15 K, ±0.02 eV)**

**C#C[SiH2]Cc1ccc(F)cc1**

ion formed: atom; deprotonation enthalpy (eV)
[C-]#C[SiH2]Cc1ccc(F)cc1: C; 15.720

**O=Cc1cccc(NC(=O)CC(F)(F)F)c1**

O=Cc1cccc([N-]C(=O)CC(F)(F)F)c1: N; 14.430
O=Cc1cccc(NC(=O)[CH-]C(F)(F)F)c1: C; 14.906

**CCCOC(=O)CC(F)F**

CCCOC(=O)[CH-]C(F)F: C; 15.315

**Sc1cccc(-c2ccccc2)c1**

[S-]c1cccc(-c2ccccc2)c1: S; 14.619

**CP(C)C(=O)Cc1cccs1**

CP(C)C(=O)[CH-]c1cccs1: C; 14.711